Computed tautomers (isolated molecules, 298.15 K, ±0.011 eV):

tautomer A: tautomer B | ΔH (A to B) (eV) | ΔG (A to B) (eV)
CC(O)C=N: CC(O)=CN | -0.060 | -0.068
CC(=O)CN: CC(O)=CN | 0.268 | 0.328
C=C(O)CN: CC(O)=CN | -0.186 | -0.198
CC(=O)CN(C)C: CC(O)=CN(C)C | 0.229 | 0.250
C=C(O)CN(C)C: CC(O)=CN(C)C | -0.128 | -0.158
C=C(O)COC(F)(F)F: CC(O)=COC(F)(F)F | -0.144 | -0.145
CC(=O)COC(F)(F)F: CC(O)=COC(F)(F)F | 0.330 | 0.352
C=C(O)C[SiH3]: CC(O)=C[SiH3] | -0.153 | -0.146
CC(=O)C[SiH3]: CC(O)=C[SiH3] | 0.389 | 0.419